## Calculated conformers (isolated molecules, atoms numbered as in the SMILES, hydrogens last, ±0.4 kJ/mol)

### O=C(O)CCc1cccc([N+](=O)[O-])c1

conformer: shape, ΔE (kJ/mol)
1: O1-C2-O3-H15 0°; O1-C2-C4-C5 19°; C2-C4-C5-C6 70°; C4-C5-C6-C7 -100°; C9-C10-N11-O12 178°, 0.0
2: O1-C2-O3-H15 -1°; O1-C2-C4-C5 -20°; C2-C4-C5-C6 -70°; C4-C5-C6-C7 -79°; C9-C10-N11-O12 -176°, 2.3
3: O1-C2-O3-H15 0°; O1-C2-C4-C5 -1°; C2-C4-C5-C6 179°; C4-C5-C6-C7 -90°; C9-C10-N11-O12 178°, 3.5
4: O1-C2-O3-H15 0°; O1-C2-C4-C5 129°; C2-C4-C5-C6 -60°; C4-C5-C6-C7 -82°; C9-C10-N11-O12 -3°, 5.4
5: O1-C2-O3-H15 -1°; O1-C2-C4-C5 -128°; C2-C4-C5-C6 61°; C4-C5-C6-C7 -98°; C9-C10-N11-O12 -1°, 6.1

### O[C@H](/C=C\CCl)C(F)F

1: H10-O1-C2-C3 -178°; O1-C2-C3-C4 153°; C3-C4-C5-Cl6 -125°; O1-C2-C7-F8 -58°, 0.0
2: H10-O1-C2-C3 179°; O1-C2-C3-C4 152°; C3-C4-C5-Cl6 121°; O1-C2-C7-F8 -56°, 3.2
3: H10-O1-C2-C3 51°; O1-C2-C3-C4 59°; C3-C4-C5-Cl6 125°; O1-C2-C7-F8 -176°, 3.7
4: H10-O1-C2-C3 169°; O1-C2-C3-C4 139°; C3-C4-C5-Cl6 86°; O1-C2-C7-F8 61°, 4.0
5: H10-O1-C2-C3 -56°; O1-C2-C3-C4 -11°; C3-C4-C5-Cl6 87°; O1-C2-C7-F8 -65°, 7.5

16
O[C@H](/C=C\CCl)C(F)F conformer 1, 0.0 kJ/mol
O -1.715 0.044 1.672
C -0.895 0.115 0.525
C 0.507 -0.163 0.967
C 1.485 -0.673 0.219
C 1.370 -1.065 -1.212
Cl 1.881 -2.772 -1.423
C -1.019 1.501 -0.082
F -2.328 1.730 -0.383
F -0.326 1.563 -1.246
H -2.623 0.197 1.399
H -1.221 -0.596 -0.241
H 0.707 0.102 1.998
H 2.459 -0.823 0.666
H 0.361 -0.985 -1.599
H 2.033 -0.473 -1.838
H -0.678 2.296 0.579

16
O[C@H](/C=C\CCl)C(F)F conformer 2, 3.2 kJ/mol
O -1.611 -1.469 1.046
C -0.680 -0.477 0.666
C -0.202 -0.831 -0.709
C 0.243 0.010 -1.644
C 0.341 1.490 -1.518
Cl 2.042 2.010 -1.743
C 0.469 -0.465 1.659
F -0.039 -0.272 2.910
F 1.291 0.577 1.396
H -1.919 -1.263 1.932
H -1.130 0.519 0.696
H -0.230 -1.892 -0.921
H 0.573 -0.399 -2.590
H -0.227 1.990 -2.299
H 0.032 1.858 -0.547
H 1.049 -1.387 1.667

16
O[C@H](/C=C\CCl)C(F)F conformer 3, 3.7 kJ/mol
O 1.690 0.103 0.166
C 0.411 0.649 0.448
C -0.655 0.222 -0.527
C -0.995 -1.051 -0.738
C -0.385 -2.218 -0.042
Cl -1.669 -3.196 0.742
C 0.536 2.158 0.501
F -0.649 2.713 0.855
F 0.851 2.630 -0.737
H 1.884 0.281 -0.759
H 0.164 0.312 1.456
H -1.156 1.001 -1.086
H -1.766 -1.282 -1.462
H 0.113 -2.883 -0.742
H 0.318 -1.929 0.730
H 1.306 2.489 1.194

16
O[C@H](/C=C\CCl)C(F)F conformer 4, 4.0 kJ/mol
O -0.589 -1.009 1.989
C -0.386 -0.585 0.660
C 0.093 0.830 0.694
C 1.054 1.340 -0.079
C 1.856 0.563 -1.069
Cl 1.013 0.468 -2.658
C -1.675 -0.683 -0.140
F -2.635 0.110 0.384
F -2.133 -1.967 -0.057
H -1.062 -1.845 1.967
H 0.332 -1.233 0.146
H -0.437 1.469 1.387
H 1.271 2.397 -0.008
H 2.810 1.038 -1.268
H 2.025 -0.462 -0.758
H -1.538 -0.430 -1.191

### COC(=O)C1=CCC[C@H]1NC(C)=O

1: C1-O2-C3-O4 0°; O2-C3-C5-C6 4°; C8-C9-N10-C11 52°; C9-N10-C11-C12 171°, 0.0
2: C1-O2-C3-O4 1°; O2-C3-C5-C6 7°; C8-C9-N10-C11 -67°; C9-N10-C11-C12 -169°; hydrogen bond N10-H···O4 2.11 Å, 0.6
3: C1-O2-C3-O4 1°; O2-C3-C5-C6 19°; C8-C9-N10-C11 -74°; C9-N10-C11-C12 -168°, 4.8
4: C1-O2-C3-O4 0°; O2-C3-C5-C6 16°; C8-C9-N10-C11 -73°; C9-N10-C11-C12 -171°, 4.8
5: C1-O2-C3-O4 0°; O2-C3-C5-C6 179°; C8-C9-N10-C11 -79°; C9-N10-C11-C12 -177°, 6.6

### C1=C(C2CCC2)[C@H](Oc2ccccc2)CC1

1: C1-C2-C3-C4 11°; C2-C7-O8-C9 167°; C7-O8-C9-C10 5°, 0.0
2: C1-C2-C3-C4 -111°; C2-C7-O8-C9 169°; C7-O8-C9-C10 1°, 0.7
3: C1-C2-C3-C4 154°; C2-C7-O8-C9 166°; C7-O8-C9-C10 -173°, 3.1
4: C1-C2-C3-C4 143°; C2-C7-O8-C9 164°; C7-O8-C9-C10 -175°, 3.3

### NC[C@H](CF)c1ccc(N)cc1

1: H13-N1-C2-C3 63°; N1-C2-C3-C4 -178°; C2-C3-C4-F5 60°; C2-C3-C6-C7 -124°; C8-C9-N10-H22 -157°, 0.0
2: H13-N1-C2-C3 162°; N1-C2-C3-C4 47°; C2-C3-C4-F5 51°; C2-C3-C6-C7 57°; C8-C9-N10-H22 27°, 2.8
3: H13-N1-C2-C3 58°; N1-C2-C3-C4 -174°; C2-C3-C4-F5 -59°; C2-C3-C6-C7 62°; C8-C9-N10-H22 157°, 3.0
4: H13-N1-C2-C3 -77°; N1-C2-C3-C4 -62°; C2-C3-C4-F5 -61°; C2-C3-C6-C7 -123°; C8-C9-N10-H22 -157°, 3.5
5: H13-N1-C2-C3 -56°; N1-C2-C3-C4 76°; C2-C3-C4-F5 -55°; C2-C3-C6-C7 -85°; C8-C9-N10-H22 28°, 6.0

### NC(=O)[C@H]1C=CCC[C@H]1c1ccc([N+](=O)[O-])cc1

1: H19-N1-C2-O3 -8°; N1-C2-C4-C5 123°; C8-C9-C10-C11 36°; C12-C13-N14-O15 0°, 0.0
2: H19-N1-C2-O3 -163°; N1-C2-C4-C5 -39°; C8-C9-C10-C11 -143°; C12-C13-N14-O15 -180°, 3.4
3: H19-N1-C2-O3 -167°; N1-C2-C4-C5 -180°; C8-C9-C10-C11 -80°; C12-C13-N14-O15 -1°, 5.7